## Computed bond strengths (gas phase, 298.15 K, from a machine-learned potential, ±0.6 kcal/mol)

### c1nncc2c1CC2

bond: radicals formed; bond dissociation enthalpy (kcal/mol)
C-H: [c]1nncc2c1CC2 + [H]; 108.2
C-H: [CH]1Cc2cnncc21 + [H]; 94.0

### C[Si](C)(C)CC(=O)N=Cc1ccc(F)cc1

C-Si: [CH3] + C[Si](C)CC(=O)N=Cc1ccc(F)cc1; 92.6
C-Si: C[Si](C)C + [CH2]C(=O)N=Cc1ccc(F)cc1; 89.2
C-C: [CH2][Si](C)(C)C + O=[C]N=Cc1ccc(F)cc1; 68.4
C-N: C[Si](C)(C)C[C]=O + [N]=Cc1ccc(F)cc1; 78.9
C-C: [CH]=NC(=O)C[Si](C)(C)C + Fc1cc[c]cc1; 109.3
C-F: C[Si](C)(C)CC(=O)N=Cc1cc[c]cc1 + [F]; 126.7
C-H: [CH2][Si](C)(C)CC(=O)N=Cc1ccc(F)cc1 + [H]; 101.4
C-H: C[Si](C)(C)[CH]C(=O)N=Cc1ccc(F)cc1 + [H]; 95.6
C-H: C[Si](C)(C)CC(=O)N=[C]c1ccc(F)cc1 + [H]; 99.7
C-H: C[Si](C)(C)CC(=O)N=Cc1[c]cc(F)cc1 + [H]; 113.7
C-H: C[Si](C)(C)CC(=O)N=Cc1c[c]c(F)cc1 + [H]; 115.2

### OCN(c1nnn[nH]1)C(O)(CO)SCF

C-O: [OH] + [CH2]N(c1nnn[nH]1)C(O)(CO)SCF; 96.5
C-N: [CH2]O + OCC(O)([N]c1nnn[nH]1)SCF; 81.0
C-N: OC[N]C(O)(CO)SCF + [c]1nnn[nH]1; 115.5
C-N: OC[N]c1nnn[nH]1 + OC[C](O)SCF; 77.9
C-O: OC[C](SCF)N(CO)c1nnn[nH]1 + [OH]; 89.9
C-C: OCN([C](O)SCF)c1nnn[nH]1 + [CH2]O; 82.2
C-O: [CH2]C(O)(SCF)N(CO)c1nnn[nH]1 + [OH]; 97.3
C-S: OC[C](O)N(CO)c1nnn[nH]1 + FC[S]; 68.8
C-S: OCN(c1nnn[nH]1)C(O)([S])CO + [CH2]F; 76.3
C-F: [CH2]SC(O)(CO)N(CO)c1nnn[nH]1 + [F]; 104.5
O-H: [O]CN(c1nnn[nH]1)C(O)(CO)SCF + [H]; 107.7
C-H: O[CH]N(c1nnn[nH]1)C(O)(CO)SCF + [H]; 98.5
N-H: OCN(C1=NN=N[N]1)C(O)(CO)SCF + [H]; 96.0
O-H: [O]C(CO)(SCF)N(CO)c1nnn[nH]1 + [H]; 101.9
C-H: O[CH]C(O)(SCF)N(CO)c1nnn[nH]1 + [H]; 95.0
O-H: [O]CC(O)(SCF)N(CO)c1nnn[nH]1 + [H]; 109.1
C-H: OCN(c1nnn[nH]1)C(O)(CO)S[CH]F + [H]; 97.6